**Electron affinities of radicals (computed, gas phase, 298.15 K, ±3 kJ/mol)**

radical: anion, electron affinity (kJ/mol)
NCC1=Cc2cccc(-c3ccccc3)c2[N]1: NCc1cc2cccc(-c3ccccc3)c2[n-]1, 263